Deprotonation enthalpies of COc1ccc(C2COC2=O)cc1 (calculated, isolated molecules, 298.15 K, ±2 kJ/mol)

ion formed,atom,deprotonation enthalpy (kJ/mol)
COc1ccc([C-]2COC2=O)cc1,C,1474